# (LiF)16 clusters by shape (±1.7 kJ/mol), computed

| shape | neighbours per atom | length × width × height (Å) | energy above the lowest of the shapes tried (kJ/mol) |
| --- | --- | --- | --- |
| hollow cage | 3.0 | 6.2 × 5.7 × 5.7 | 29 |
| block of 2 × 4 × 4 atoms | 4.0 | 5.8 × 5.8 × 2.1 | 0 |
| stack of 4 rings of 8 atoms | 3.5 | 5.7 × 4.7 × 4.7 | 34 |

Lowest (Å):
Li 0.130 0.114 0.125
F -0.086 -0.054 1.917
Li 0.008 0.022 3.784
F -0.024 0.035 5.636
F -0.075 1.906 -0.050
Li -0.056 1.888 1.891
F -0.103 1.899 3.766
Li 0.001 1.888 5.642
Li 0.030 3.774 0.022
F -0.091 3.763 1.898
Li -0.061 3.774 3.771
F -0.098 3.755 5.712
F 0.012 5.627 0.028
Li 0.029 5.639 1.880
F -0.082 5.717 3.747
Li 0.116 5.546 5.540
F 1.900 0.023 0.044
Li 1.870 0.017 1.897
F 1.963 -0.054 3.766
Li 1.746 0.121 5.556
Li 1.880 1.875 0.032
F 1.987 1.893 1.909
Li 1.939 1.887 3.783
F 1.956 1.912 5.726
F 1.986 3.742 -0.044
Li 1.953 3.767 1.897
F 1.982 3.761 3.773
Li 1.858 3.778 5.648
Li 1.781 5.534 0.123
F 1.983 5.709 1.917
Li 1.872 5.638 3.784
F 1.885 5.630 5.637

---

# (MgO)24 clusters by shape (±0.017 eV)

shape                         neighbours per atom  length × width × height (Å)  energy above the lowest of the shapes tried (eV)
block of 3 × 4 × 4 atoms      4.3                  6.2 × 6.2 × 4.2              0.00
stack of 6 rings of 8 atoms   3.7                  9.9 × 4.9 × 4.9              3.47
stack of 4 rings of 12 atoms  3.5                  7.5 × 7.5 × 6.0              6.61
block of 2 × 4 × 6 atoms      4.2                  10.0 × 6.2 × 2.2             1.97
stack of 8 rings of 6 atoms   3.8                  13.7 × 4.1 × 3.6             3.16

Lowest (Å):
Mg (0.20, 0.29, 0.28); O (0.03, 0.10, 2.18); Mg (0.10, 0.16, 4.20); O (0.15, 0.18, 6.15); O (0.03, 2.18, 0.09); Mg (0.01, 2.17, 2.17); O (-0.02, 2.17, 4.16); Mg (0.11, 2.13, 6.17); Mg (0.10, 4.20, 0.16); O (-0.02, 4.16, 2.17); Mg (0.02, 4.16, 4.16); O (0.04, 4.16, 6.24); O (0.13, 6.15, 0.18); Mg (0.10, 6.17, 2.13); O (0.03, 6.24, 4.15); Mg (0.20, 6.05, 6.05); O (2.10, 0.11, 0.10); Mg (2.11, 0.09, 2.19); O (2.11, 0.07, 4.14); Mg (2.11, 0.16, 6.17); Mg (2.10, 2.20, 0.09); O (2.11, 2.15, 2.14); Mg (2.11, 2.16, 4.17); O (2.11, 2.19, 6.26); O (2.10, 4.14, 0.07); Mg (2.10, 4.18, 2.15); O (2.11, 4.19, 4.18); Mg (2.11, 4.14, 6.24); Mg (2.10, 6.18, 0.15); O (2.10, 6.26, 2.19); Mg (2.10, 6.25, 4.13); O (2.11, 6.23, 6.22); Mg (4.01, 0.29, 0.28); O (4.18, 0.10, 2.17); Mg (4.12, 0.16, 4.20); O (4.08, 0.19, 6.14); O (4.18, 2.18, 0.09); Mg (4.20, 2.17, 2.16); O (4.23, 2.18, 4.15); Mg (4.12, 2.13, 6.17); Mg (4.11, 4.21, 0.15); O (4.23, 4.17, 2.17); Mg (4.20, 4.17, 4.16); O (4.18, 4.16, 6.23); O (4.07, 6.15, 0.18); Mg (4.11, 6.18, 2.12); O (4.18, 6.24, 4.15); Mg (4.01, 6.05, 6.04)